## Bond dissociation enthalpy by substituent, calculated (isolated molecules, 298.15 K, from a machine-learned potential, ±0.5 kcal/mol)

| substituent | molecule | product | bond dissociation enthalpy (kcal/mol) |
| --- | --- | --- | --- |
| dihydroxyboryl | OB(O)C1C=C1C1CC1 | OB(O)[C]1C=C1C1CC1 + [H] | 89.1 |
| 4-(trifluoromethyl)phenyl | FC(F)(F)c1ccc(C2C=C2C2CC2)cc1 | FC(F)(F)c1ccc([C]2C=C2C2CC2)cc1 + [H] | 90.1 |
| isopropenyl | C=C(C)C1C=C1C1CC1 | C=C(C)[C]1C=C1C1CC1 + [H] | 90.6 |
| H | C1=C(C2CC2)C1 | [CH]1C=C1C1CC1 + [H] | 97.0 |
| bromo | BrC1C=C1C1CC1 | Br[C]1C=C1C1CC1 + [H] | 97.4 |
| cyanomethyl | N#CCC1C=C1C1CC1 | N#CC[C]1C=C1C1CC1 + [H] | 98.8 |
| fluoromethyl | FCC1C=C1C1CC1 | FC[C]1C=C1C1CC1 + [H] | 99.0 |

| substituent | molecule | product | bond dissociation enthalpy (kcal/mol) |
| --- | --- | --- | --- |
| isopropyl | CC(C)CNS(=O)(=O)c1cccc(C(N)=O)c1 | CC(C)CN[S](=O)=O + NC(=O)c1c[c]ccc1 | 85.0 |
| vinyl | C=CCNS(=O)(=O)c1cccc(C(N)=O)c1 | C=CCN[S](=O)=O + NC(=O)c1c[c]ccc1 | 85.0 |
| formyl | NC(=O)c1cccc(S(=O)(=O)NCC=O)c1 | NC(=O)c1c[c]ccc1 + O=CCN[S](=O)=O | 85.1 |
| methoxy | COCNS(=O)(=O)c1cccc(C(N)=O)c1 | COCN[S](=O)=O + NC(=O)c1c[c]ccc1 | 85.2 |
| methylthio | CSCNS(=O)(=O)c1cccc(C(N)=O)c1 | CSCN[S](=O)=O + NC(=O)c1c[c]ccc1 | 85.5 |
| cyclopropyl | NC(=O)c1cccc(S(=O)(=O)NCC2CC2)c1 | NC(=O)c1c[c]ccc1 + O=[S](=O)NCC1CC1 | 85.5 |
| carboxy | NC(=O)c1cccc(S(=O)(=O)NCC(=O)O)c1 | NC(=O)c1c[c]ccc1 + O=C(O)CN[S](=O)=O | 86.7 |
| nitro | NC(=O)c1cccc(S(=O)(=O)NC[N+](=O)[O-])c1 | NC(=O)c1c[c]ccc1 + O=[N+]([O-])CN[S](=O)=O | 88.5 |